Calculated vibrations (isolated molecules, harmonic)

CO[C@@](O)(S)Cc1ccc(F)cc1, C9H11FO2S

Frequencies (harmonic, cm-1): 40, 57, 70, 86, 162, 202, 209, 224, 248, 306, 349, 364, 382, 403, 420, 428, 430, 496, 531, 619, 646, 708, 743, 786, 834, 851, 853, 890, 910, 948, 964, 981, 1036, 1046, 1108, 1120, 1178, 1186, 1197, 1221, 1231, 1258, 1267, 1312, 1322, 1346, 1376, 1449, 1474, 1478, 1497, 1523, 1552, 1641, 1658, 2710, 3047, 3075, 3124, 3133, 3158, 3180, 3201, 3217, 3218, 3754
Zero-point energy: 487 kJ/mol
Entropy at 298.15 K (vibrations below 60 cm^-1 counted as 60): 475.9 J/(mol K)
Rotational constants (GHz): 1.701, 0.345, 0.321

CO[C@@](O)(S)Cc1ccco1, C7H10O3S

Frequencies (harmonic, cm-1): 47, 69, 98, 125, 194, 215, 234, 252, 319, 338, 354, 387, 410, 444, 600, 606, 646, 675, 741, 759, 819, 862, 880, 894, 904, 942, 999, 1012, 1036, 1102, 1137, 1168, 1184, 1186, 1217, 1243, 1254, 1285, 1327, 1400, 1421, 1466, 1478, 1499, 1523, 1556, 1655, 2701, 3048, 3054, 3127, 3129, 3162, 3260, 3271, 3296, 3774
Zero-point energy: 429 kJ/mol
Entropy at 298.15 K (vibrations below 60 cm^-1 counted as 60): 439.3 J/(mol K)
Rotational constants (GHz): 2.172, 0.585, 0.561

CO[C@@](O)(S)Cc1cccs1, C7H10O2S2

Frequencies (harmonic, cm-1): 28, 69, 69, 93, 189, 211, 228, 261, 270, 307, 356, 406, 408, 425, 496, 578, 595, 629, 692, 716, 755, 769, 849, 869, 886, 910, 918, 943, 1041, 1067, 1097, 1112, 1181, 1187, 1195, 1225, 1252, 1302, 1313, 1380, 1398, 1471, 1473, 1478, 1496, 1524, 1570, 2707, 3047, 3075, 3124, 3133, 3160, 3204, 3225, 3253, 3732
Zero-point energy: 421 kJ/mol
Entropy at 298.15 K (vibrations below 60 cm^-1 counted as 60): 453.4 J/(mol K)
Rotational constants (GHz): 1.756, 0.516, 0.460